Tautomeric equilibria (computed, isolated molecules, 298.15 K, machine-learned potential, ±0.4 kcal/mol):

tautomer A: tautomer B; ΔH (A to B) (kcal/mol); ΔG (A to B) (kcal/mol); B at equilibrium (%)
COC(O)=CCN=O: COC(=O)CCN=O; -24.7; -25.6; >99
COC(O)=CC=NO: COC(=O)CCN=O; -0.8; -1.2; 88
COC(=O)C=CNO: COC(=O)CCN=O; 7.3; 6.9; <1
COC(=O)CC=NO: COC(=O)CCN=O; 14.2; 14.6; <1
COC(CN)=NO: COC(CN)N=O; 20.6; 20.4; <1
COCC(C)=NO: COCC(C)N=O; 17.1; 17.1; <1
COCC(CC#N)=NO: COCC(CC#N)N=O; 17.0; 17.0; <1
COCC(=NO)B(O)O: COCC(N=O)B(O)O; 17.2; 16.4; <1
COCC(=NO)P(C)C: COCC(N=O)P(C)C; 14.4; 14.3; <1
COCC(=NO)[N+](=O)[O-]: COCC(N=O)[N+](=O)[O-]; 12.5; 11.8; <1
COCCC(F)=NO: COCCC(F)N=O; 17.5; 17.5; <1
COCCC=NO: COCCCN=O; 15.4; 15.2; <1
COCC=NO: COCCN=O; 14.6; 14.3; <1
CP(C)C(CF)=NO: CP(C)C(CF)N=O; 14.4; 14.2; <1
CP(C)CC=NO: CP(C)CCN=O; 16.5; 15.7; <1